Calculated enthalpies of isomers of C5H9N3O2 (isolated molecules, 298.15 K, ±0.02 eV)

isomer: ΔH relative to the lowest isomer listed (eV)
CC(=O)N[C@](N)(O)CC#N: 0.000
NC(=O)C/C=N/CC(N)=O: 0.042
CC(=O)NC[C@](N)(O)C#N: 0.399
COC(=O)CC(N)(N)C#N: 0.796
CCCOC(=O)CN=[N+]=[N-]: 2.328
CCC[C@](N)(C#N)[N+](=O)[O-]: 3.630
N#CCCCCN[N+](=O)[O-]: 4.018
CN(C)/C=C/C=N/[N+](=O)[O-]: 4.949